## Heats of reaction, computed (isolated molecules, 298.15 K, machine-learned potential, ±0.7 kcal/mol)

| reaction | heat of reaction (kcal/mol) |
| --- | --- |
| CC(CCC(=O)O)[N+](=O)[O-] + ClCl = O=C(O)CCC(CCl)[N+](=O)[O-] + Cl | -25.8 |
| CC(CCC(=O)O)c1ccccc1 + CN = CNC(=O)CCC(C)c1ccccc1 + O | -5.3 |
| CC(CCC(C)(C)C)C(=O)O + CO = COC(=O)C(C)CCC(C)(C)C + O | -5.0 |